## Calculated geometry (isolated molecules, Å, at the energy minimum)

27
C8H16N2O
H -1.5248 -0.5957 1.5094
O 1.6890 2.3276 1.4488
H 1.7205 0.9088 -0.7591
H 0.3750 -2.3277 1.0479
H 0.2170 4.2637 2.4299
H -1.2299 3.8224 1.4975
H 0.1763 4.5403 0.6938
C -0.3950 -2.8203 -0.8961
H -1.2886 1.7664 0.6223
C 0.4999 2.5182 1.2557
C -1.0125 -0.7769 0.5625
C -0.5675 -2.2396 0.5068
H 2.0925 -0.9499 -1.9398
C -0.1427 3.8650 1.4858
H 0.1869 -3.7395 -0.8142
N -0.3293 1.5389 0.8111
H 0.1743 0.6866 -1.5979
N 1.3312 -1.0671 -1.2899
H -1.2915 -2.8545 1.0429
C 0.2811 -1.8801 -1.8944
C 0.8656 0.2422 -0.8630
H -1.3700 -3.1008 -1.3026
H 0.8877 -0.0623 1.2464
H -1.7350 -0.5635 -0.2340
H 0.7142 -2.4746 -2.6990
C 0.1520 0.2049 0.4866
H -0.4763 -1.2323 -2.3571
SMILES: CC(=O)N[C@H]1CCCCNC1

23
C7H13NOS
O -2.5844 -1.5536 0.3613
C -0.1991 -0.1438 -0.0532
H 1.3534 0.7326 1.1295
S 0.8628 -0.6459 -1.4494
N -0.3729 -1.2961 0.7897
H 0.9321 3.0929 0.4606
H 2.4964 1.7823 -0.9732
H -0.4168 2.5836 -0.5352
C -1.5464 -3.1725 1.7820
C 0.5623 2.2741 -0.1574
H 1.6780 0.8047 -3.1030
C -1.5680 -1.9493 0.8992
H -1.1874 0.1032 -0.4399
C 0.9982 0.9625 -2.2669
H -0.5521 -3.6029 1.8836
C 0.3886 1.0320 0.7110
H -1.9105 -2.8956 2.7703
H -0.2811 1.2521 1.5453
H -2.2255 -3.9099 1.3653
H 1.6014 2.9819 -1.9020
H 0.4465 -1.7132 1.1955
C 1.5027 2.0528 -1.3362
H 0.0219 1.2281 -2.6768
SMILES: CC(=O)N[C@H]1CCCCS1

48
C16H24ClN5OS
H -0.2594 2.8872 0.6109
H -2.5927 2.0719 1.0914
H 1.5536 -0.6944 -1.6966
N -0.6976 0.1264 0.4477
H 1.3727 1.2820 3.3842
H -0.2263 -2.1298 -1.0135
N 3.4944 -1.1986 -0.0794
H -1.0822 -0.7796 0.6756
C -0.7393 -1.7287 -1.8944
Cl -2.5149 2.2054 3.4667
C 1.7514 -1.4645 1.3988
N 2.4671 -1.9262 0.3846
C -2.1925 -2.2106 -1.9023
S -2.9594 0.7102 -1.0981
H 4.6276 0.4821 0.0915
H -0.2273 -2.1573 -2.7580
C -1.1339 0.6021 -0.8316
H 1.2162 -0.3548 4.0173
H -3.7234 -2.8420 -0.5388
H -0.9474 0.1646 -2.8902
C 2.9208 1.2877 -2.5722
C -0.5102 -0.2236 -1.9694
C -2.9172 -2.1070 -0.5602
C 3.7816 -0.0463 0.5099
H -0.9194 0.3497 3.5565
N 0.9216 0.0093 -2.0420
C 3.0457 0.4909 1.5679
H 3.1797 1.6420 -3.5672
H 0.9326 -2.0976 1.7134
H -2.1758 -3.2654 -2.1806
C -0.7559 0.9377 1.6333
C -3.5321 -0.7424 -0.1908
N -0.3329 0.1545 2.7568
C -0.4404 2.4099 1.5638
C 1.4177 1.1888 -2.4878
H -0.7931 1.6248 -0.9814
O 0.6902 2.1182 -2.8109
C 1.0716 0.2593 3.1265
H -3.4226 -0.5548 0.8784
C 1.9741 -0.2341 2.0302
H -2.7571 -1.6900 -2.6776
H -2.2239 -2.4182 0.2266
H 3.3022 1.4556 1.9850
H -4.6017 -0.7439 -0.3988
H 0.1212 2.8139 2.3945
H 3.4206 0.3426 -2.3736
C -1.8447 1.9583 1.8602
H 3.2606 2.0350 -1.8564
SMILES: CC(=O)N[C@H]1CCCCS[C@H]1N[C@@]1(NCc2ccnnc2)C[C@@H]1Cl

31
C9H18N2OS
H -0.2771 -0.2266 -1.2124
H 0.1210 4.3996 -1.7879
C -0.3581 0.3197 -0.2710
H -1.1995 -2.3795 -0.0322
S -0.0599 -2.2310 2.0789
H 2.3346 -2.6680 -0.8015
O 0.5416 1.7941 -2.4217
C 1.2901 -2.8402 1.0210
C 1.5584 -2.1007 -0.2811
N -0.8109 1.6545 -0.6217
H 0.6802 -2.1645 -0.9260
H -2.2814 -2.1285 1.3217
H -0.9776 0.3303 2.4372
C 1.0299 0.3547 0.4007
H 0.9372 0.2231 1.4771
C 2.0239 -0.6531 -0.1771
C -0.7384 3.7374 -1.8673
H -1.4950 4.0390 -1.1464
H 2.9437 -0.6166 0.4123
H 1.0894 -3.8894 0.8049
H -1.3427 2.1440 0.0795
H -2.5816 0.2938 2.1872
H -1.1391 3.8329 -2.8735
H 2.2798 -0.3175 -1.1841
H 1.4462 1.3485 0.2377
H 2.1684 -2.8006 1.6670
C -0.2694 2.3166 -1.6705
C -1.4841 -0.2998 0.5655
N -1.6989 0.5284 1.7518
H -2.3872 -0.2057 -0.0448
C -1.3434 -1.7949 0.8765
SMILES: CC(=O)N[C@H]1CCCCSC[C@H]1N

42
C13H23N3O3
C 0.8746 -1.4626 -0.7246
O 2.4537 -2.6537 1.2805
H 1.7700 0.2791 1.1933
C 1.1557 0.0367 -0.8745
C 0.8250 2.3575 -0.9683
H 0.2498 -3.0027 -2.0783
C 1.2812 -2.3927 1.5113
N 0.4410 -1.8466 0.6011
N -1.8232 -0.2352 0.1509
H 1.6862 0.1185 -1.8302
C 2.0721 0.6318 0.2059
H -0.5134 0.9660 -1.9423
H 3.1095 0.3342 0.0631
C -0.0732 -1.9933 -1.8185
H -0.3807 -2.3704 2.9196
H 0.7425 -3.7371 3.0659
H -1.7092 -2.7857 -0.6736
C -2.2897 -0.7850 -1.1339
H -2.2219 -0.0518 -1.9367
C 0.0055 1.0579 -0.9893
O 1.3251 2.7023 1.3448
C -1.5658 -2.0774 -1.4927
C -1.0352 1.0014 0.1402
H -3.3512 -1.0093 -1.0302
H -2.1303 4.0994 0.8036
H 1.8405 -1.9531 -0.8499
H -2.0653 -2.5101 -2.3632
H 1.2371 -2.1463 3.6224
C 0.6633 -2.6716 2.8618
O -2.9332 2.2484 -0.6651
H 1.9470 2.5266 2.0542
C -1.9555 2.2225 0.0621
H 0.0713 -1.3851 -2.7161
H -0.5055 1.0486 1.0940
H -0.7127 3.2469 1.3322
C 1.8674 2.1571 0.1296
H -2.6301 -0.0697 0.7355
N -1.6236 3.2372 0.9001
H 1.3407 2.4413 -1.9259
H -0.4848 -1.5295 0.8658
H 2.7937 2.6859 -0.0992
H 0.2515 3.2697 -0.8253
SMILES: CC(=O)N[C@H]1CCCN[C@H](C(N)=O)[C@H]2C[C@@H](O)C[C@H]21

42
C13H23N3O3
H 2.4155 1.7230 -0.0375
H 2.6130 0.0520 -5.1417
C -1.7253 -1.5310 -0.9452
N 1.4455 0.2382 -2.1773
H 1.2588 -0.3252 0.4913
H 0.9101 2.5322 -0.4683
H -1.4580 -3.3592 0.1366
C -1.6791 -2.3160 0.3709
O -2.9033 0.4835 2.5853
C 2.6994 0.6243 -4.2219
H -0.0438 -0.5192 2.7213
O 0.3238 0.8243 -4.0489
C -0.3545 1.9026 1.8500
H 1.3532 3.2650 1.8333
C -2.1622 -0.4755 2.6914
H -3.3271 -1.5785 3.9338
H -2.2566 -0.5886 -0.8160
C -0.3559 -1.2821 -1.5827
H 0.2298 -2.0890 1.0712
C 0.2514 0.1061 -1.3520
C -0.8222 -0.5838 1.9542
H -2.3362 -2.1197 -1.6320
C 1.1147 2.2156 1.6467
H 2.7832 1.5448 2.4144
H -0.5929 1.7829 2.9046
O 1.8477 1.3814 2.5494
H -1.8871 -2.3703 3.3667
H -2.6719 -2.3041 0.8263
H 2.8999 1.6594 -4.4910
H -1.5248 0.7709 0.4401
H -0.9593 2.7258 1.4729
H 0.3633 -2.0392 -1.2485
H 2.3315 -0.0400 -1.7959
N -0.7134 -1.9237 1.3912
H -0.4383 -1.3904 -2.6641
C 1.3784 0.5668 -3.4931
C 1.3547 1.7952 0.2065
H 3.5313 0.2431 -3.6331
N -2.4214 -1.5308 3.5045
C 0.6052 0.4587 0.0904
H -0.4552 0.8495 -1.7299
C -0.6218 0.6207 1.0265
SMILES: CC(=O)N[C@H]1CCCN[C@H](C(N)=O)[C@H]2C[C@@H](O)C[C@@H]21